Enthalpies of isomers, computed (isolated molecules, 298.15 K):

C5H8ClNO (±0.18 kcal/mol)

isomer: enthalpy above the lowest of these (kcal/mol)
NC/C=C\C(=O)CCl: 1.9
NC/C=C/C(=O)CCl: 0.0

C10H11N5O2 (±0.3 kcal/mol)

C(=N\[C@H]1CCc2[nH]cnc2C1)/Oc1ncon1: 0.2
C(=N/[C@H]1CCc2[nH]cnc2C1)/Oc1ncon1: 0.0

C8H11Br (±0.4 kcal/mol)

C=C[C@H]1C=CCC[C@@H]1Br: 0.0
Br/C(=C\C1CC1)C1CC1: 31.7

C12H18F2N2O3S (±0.9 kcal/mol)

C=C[C@H]1CO[C@H](C(=O)NC2CCC2)S[C@]1(NO)C(F)F: 66.6
CS[C@H]1CC[C@H]2O[C@H](C=O)[C@@](NC(C)=O)(C(F)F)[C@@H]2N1: 0.0

C9H14BrNO5 (±0.7 kcal/mol)

CO[C@]1(Br)C[C@](C(=O)C[N+](=O)[O-])(C(C)C)O1: 34.0
C[C@H]1C[C@@](NO)(C(=O)CBr)O[C@H]2OCO[C@H]21: 0.0

C8H8N2O3S (±0.6 kcal/mol)

CS(=O)(=O)c1ccc2nc(O)[nH]c2c1: 0.0
CS(=O)(=O)c1cc(-c2ccco2)n[nH]1: 43.2